Calculated positions (Å), molecules relaxed and distorted. Atoms in the order of the SMILES, hydrogens last

ClC[C@H](c1ccccc1)c1ccc(Cl)cc1

Relaxed:
Cl1: at (-2.767, 2.280, -1.041)
C2: at (-1.120, 1.652, -1.333)
C3: at (-0.480, 1.106, -0.064)
C4: at (0.968, 0.779, -0.390)
C5: at (1.324, -0.443, -0.962)
C6: at (2.646, -0.700, -1.307)
C7: at (3.628, 0.257, -1.082)
C8: at (3.283, 1.476, -0.507)
C9: at (1.959, 1.733, -0.168)
C10: at (-1.200, -0.072, 0.555)
C11: at (-2.075, -0.892, -0.153)
C12: at (-2.664, -1.999, 0.450)
C13: at (-2.376, -2.285, 1.775)
Cl14: at (-3.103, -3.664, 2.529)
C15: at (-1.515, -1.479, 2.507)
C16: at (-0.935, -0.380, 1.890)
H17: at (-0.532, 2.481, -1.715)
H18: at (-1.194, 0.893, -2.107)
H19: at (-0.479, 1.916, 0.669)
H20: at (0.568, -1.201, -1.122)
H21: at (2.909, -1.652, -1.748)
H22: at (4.657, 0.055, -1.347)
H23: at (4.041, 2.224, -0.322)
H24: at (1.693, 2.683, 0.280)
H25: at (-2.325, -0.672, -1.181)
H26: at (-3.346, -2.630, -0.102)
H27: at (-1.308, -1.710, 3.541)
H28: at (-0.258, 0.248, 2.455)

62.0 kJ/mol higher:
Cl1: at (-2.774, 2.256, -1.029)
C2: at (-1.145, 1.638, -1.358)
C3: at (-0.483, 1.107, -0.061)
C4: at (0.969, 0.776, -0.373)
C5: at (1.313, -0.451, -0.960)
C6: at (2.685, -0.680, -1.338)
C7: at (3.610, 0.259, -1.096)
C8: at (3.300, 1.495, -0.504)
C9: at (1.958, 1.721, -0.137)
C10: at (-1.163, -0.088, 0.549)
C11: at (-2.108, -0.924, -0.143)
C12: at (-2.637, -1.991, 0.425)
C13: at (-2.391, -2.319, 1.780)
Cl14: at (-3.103, -3.668, 2.557)
C15: at (-1.511, -1.468, 2.497)
C16: at (-0.955, -0.396, 1.909)
H17: at (-0.531, 2.510, -1.710)
H18: at (-1.223, 0.895, -2.092)
H19: at (-0.492, 1.889, 0.670)
H20: at (0.561, -1.187, -1.140)
H21: at (2.908, -1.625, -1.729)
H22: at (4.649, 0.057, -1.367)
H23: at (4.033, 2.216, -0.335)
H24: at (1.674, 2.663, 0.293)
H25: at (-2.314, -0.683, -1.170)
H26: at (-3.294, -2.631, -0.075)
H27: at (-1.290, -1.701, 3.555)
H28: at (-0.246, 0.271, 2.451)

Cc1ccc(/N=C\C=C\O)cc1

Relaxed:
C1: at (-2.297, 2.969, 0.622)
C2: at (-1.690, 1.664, 0.190)
C3: at (-1.809, 0.520, 0.976)
C4: at (-1.283, -0.699, 0.565)
C5: at (-0.612, -0.796, -0.652)
N6: at (-0.114, -2.041, -1.101)
C7: at (1.083, -2.364, -0.791)
C8: at (2.032, -1.590, -0.010)
C9: at (3.261, -2.074, 0.215)
O10: at (4.243, -1.473, 0.916)
C11: at (-0.489, 0.339, -1.451)
C12: at (-1.019, 1.552, -1.027)
H13: at (-1.732, 3.814, 0.231)
H14: at (-2.324, 3.050, 1.707)
H15: at (-3.322, 3.062, 0.260)
H16: at (-2.324, 0.580, 1.927)
H17: at (-1.389, -1.582, 1.182)
H18: at (1.435, -3.328, -1.156)
H19: at (1.730, -0.627, 0.383)
H20: at (3.579, -3.034, -0.170)
H21: at (3.926, -0.626, 1.241)
H22: at (0.023, 0.263, -2.401)
H23: at (-0.910, 2.426, -1.656)

569.3 kJ/mol higher:
C1: at (-2.379, 3.026, 0.633)
C2: at (-1.774, 1.561, 0.241)
C3: at (-1.832, 0.479, 0.861)
C4: at (-1.276, -0.745, 0.549)
C5: at (-0.727, -0.871, -0.596)
N6: at (-0.172, -2.068, -0.950)
C7: at (1.208, -2.416, -0.792)
C8: at (1.913, -1.506, -0.024)
C9: at (3.297, -2.166, 0.153)
O10: at (4.232, -1.598, 0.902)
C11: at (-0.607, 0.333, -1.437)
C12: at (-0.999, 1.397, -1.034)
H13: at (-1.765, 3.822, 0.096)
H14: at (-2.319, 3.009, 1.610)
H15: at (-3.391, 2.928, 0.160)
H16: at (-2.336, 0.517, 1.920)
H17: at (-1.513, -1.586, 1.276)
H18: at (1.448, -3.395, -1.251)
H19: at (1.817, -0.496, 0.390)
H20: at (3.606, -3.055, -0.148)
H21: at (3.976, -0.600, 1.303)
H22: at (0.063, 0.281, -2.394)
H23: at (-1.026, 2.361, -1.648)

C[S@](=O)[C@H](C=O)/C=C/N

322.1 kJ/mol higher:
C1: at (-0.957, -0.519, 2.009)
S2: at (-1.679, 0.338, 0.515)
O3: at (-2.996, -0.230, 0.412)
C4: at (-0.571, -0.303, -0.641)
C5: at (-0.969, -1.680, -0.694)
O6: at (-0.029, -2.515, -0.278)
C7: at (0.739, 0.071, -0.591)
C8: at (1.123, 1.290, -1.040)
N9: at (2.406, 1.868, -0.651)
H10: at (-1.310, 0.001, 2.970)
H11: at (0.060, -0.134, 2.190)
H12: at (-0.863, -1.553, 1.912)
H13: at (-1.165, 0.250, -1.556)
H14: at (-1.762, -2.190, -0.970)
H15: at (1.386, -0.402, -0.120)
H16: at (0.516, 1.984, -1.595)
H17: at (3.151, 1.071, -0.567)
H18: at (2.713, 2.427, -1.492)

Relaxed:
C1: at (-0.868, -0.375, 2.038)
S2: at (-1.703, 0.418, 0.658)
O3: at (-3.047, -0.200, 0.560)
C4: at (-0.656, -0.290, -0.706)
C5: at (-0.874, -1.782, -0.706)
O6: at (-0.029, -2.572, -0.353)
C7: at (0.758, 0.131, -0.553)
C8: at (1.202, 1.319, -0.985)
N9: at (2.473, 1.829, -0.774)
H10: at (-1.426, -0.077, 2.922)
H11: at (0.155, -0.011, 2.098)
H12: at (-0.896, -1.457, 1.921)
H13: at (-1.139, 0.139, -1.587)
H14: at (-1.878, -2.115, -1.002)
H15: at (1.421, -0.559, -0.047)
H16: at (0.531, 2.000, -1.496)
H17: at (3.165, 1.150, -0.502)
H18: at (2.810, 2.452, -1.485)

C=CC[C@H](O)C(C)=O

285.8 kJ/mol higher:
C1: at (-2.377, 0.575, -0.113)
C2: at (-1.473, -0.270, -0.540)
C3: at (-0.160, -0.044, -1.225)
C4: at (0.914, -0.791, -0.561)
O5: at (0.641, -2.248, -0.615)
C6: at (1.031, -0.381, 0.905)
C7: at (1.066, 1.089, 1.156)
O8: at (1.283, -1.204, 1.861)
H9: at (-2.074, 1.694, -0.179)
H10: at (-3.129, 0.343, 0.298)
H11: at (-1.762, -1.344, -0.240)
H12: at (-0.136, 1.106, -1.393)
H13: at (-0.235, -0.485, -2.157)
H14: at (1.969, -0.480, -1.128)
H15: at (0.987, -2.425, 0.269)
H16: at (1.840, 1.578, 0.513)
H17: at (1.692, 1.311, 2.046)
H18: at (0.259, 1.618, 1.201)

Relaxed:
C1: at (-2.342, 0.637, -0.075)
C2: at (-1.529, -0.327, -0.506)
C3: at (-0.252, -0.079, -1.243)
C4: at (0.954, -0.739, -0.564)
O5: at (0.841, -2.134, -0.634)
C6: at (1.099, -0.303, 0.885)
C7: at (1.205, 1.164, 1.175)
O8: at (1.122, -1.147, 1.757)
H9: at (-2.122, 1.681, -0.259)
H10: at (-3.252, 0.409, 0.458)
H11: at (-1.776, -1.364, -0.315)
H12: at (-0.078, 0.994, -1.351)
H13: at (-0.308, -0.506, -2.246)
H14: at (1.863, -0.412, -1.086)
H15: at (0.936, -2.448, 0.277)
H16: at (1.851, 1.661, 0.454)
H17: at (1.576, 1.311, 2.184)
H18: at (0.210, 1.605, 1.093)

CC(C)/C=C\C=N\B(O)O

Relaxed:
C1: at (1.361, 1.050, 2.318)
C2: at (1.018, -0.082, 1.350)
C3: at (1.785, -1.351, 1.717)
C4: at (-0.454, -0.355, 1.391)
C5: at (-1.339, -0.310, 0.383)
C6: at (-1.024, 0.023, -0.999)
N7: at (-1.930, 0.040, -1.900)
B8: at (-1.550, 0.355, -3.272)
O9: at (-0.299, 0.080, -3.738)
O10: at (-2.465, 0.914, -4.116)
H11: at (2.433, 1.244, 2.314)
H12: at (0.843, 1.969, 2.052)
H13: at (1.072, 0.780, 3.335)
H14: at (1.315, 0.222, 0.346)
H15: at (2.859, -1.162, 1.724)
H16: at (1.499, -1.696, 2.712)
H17: at (1.581, -2.154, 1.010)
H18: at (-0.831, -0.625, 2.374)
H19: at (-2.381, -0.537, 0.570)
H20: at (0.018, 0.254, -1.239)
H21: at (-0.204, 0.319, -4.662)
H22: at (-3.306, 1.025, -3.670)

449.9 kJ/mol higher:
C1: at (1.480, 1.023, 2.267)
C2: at (1.056, -0.022, 1.233)
C3: at (1.915, -1.278, 1.702)
C4: at (-0.570, -0.366, 1.388)
C5: at (-1.321, -0.330, 0.316)
C6: at (-0.979, -0.010, -1.014)
N7: at (-1.933, 0.015, -1.980)
B8: at (-1.485, 0.277, -3.213)
O9: at (-0.225, 0.167, -3.767)
O10: at (-2.568, 0.912, -4.188)
H11: at (2.451, 1.121, 2.374)
H12: at (0.821, 1.958, 2.092)
H13: at (1.139, 0.836, 3.227)
H14: at (1.354, 0.221, 0.261)
H15: at (2.802, -1.170, 1.690)
H16: at (1.558, -1.701, 2.737)
H17: at (1.644, -2.184, 1.098)
H18: at (-0.973, -0.682, 2.305)
H19: at (-2.305, -0.478, 0.609)
H20: at (0.084, 0.266, -1.234)
H21: at (-0.242, 0.259, -4.594)
H22: at (-3.250, 0.964, -3.683)

CP(C)c1ccc([S@](C)=O)[nH]1

Relaxed:
C1: at (-1.640, -1.978, 1.877)
P2: at (0.189, -1.801, 1.771)
C3: at (0.387, -0.300, 2.816)
C4: at (0.350, -1.075, 0.125)
C5: at (1.088, -1.554, -0.945)
C6: at (0.887, -0.691, -2.050)
C7: at (0.041, 0.302, -1.610)
S8: at (-0.682, 1.732, -2.356)
C9: at (0.777, 2.780, -2.280)
O10: at (-1.617, 2.247, -1.320)
N11: at (-0.278, 0.065, -0.310)
H12: at (-1.967, -2.745, 1.178)
H13: at (-2.168, -1.049, 1.659)
H14: at (-1.901, -2.300, 2.885)
H15: at (-0.281, 0.511, 2.525)
H16: at (0.174, -0.567, 3.851)
H17: at (1.417, 0.050, 2.760)
H18: at (1.699, -2.441, -0.921)
H19: at (1.308, -0.780, -3.037)
H20: at (1.086, 2.858, -1.241)
H21: at (1.559, 2.331, -2.889)
H22: at (0.493, 3.752, -2.677)
H23: at (-0.927, 0.657, 0.187)

111.0 kJ/mol higher:
C1: at (-1.643, -1.976, 1.809)
P2: at (0.264, -1.815, 1.775)
C3: at (0.358, -0.272, 2.866)
C4: at (0.273, -1.090, 0.142)
C5: at (1.121, -1.536, -0.919)
C6: at (0.846, -0.679, -2.018)
C7: at (0.040, 0.330, -1.564)
S8: at (-0.685, 1.790, -2.396)
C9: at (0.767, 2.749, -2.225)
O10: at (-1.669, 2.234, -1.291)
N11: at (-0.261, 0.022, -0.307)
H12: at (-1.999, -2.720, 1.167)
H13: at (-2.140, -1.048, 1.639)
H14: at (-1.833, -2.271, 2.888)
H15: at (-0.296, 0.512, 2.523)
H16: at (0.190, -0.597, 3.851)
H17: at (1.410, 0.042, 2.774)
H18: at (1.698, -2.452, -0.860)
H19: at (1.287, -0.776, -3.072)
H20: at (1.005, 2.824, -1.207)
H21: at (1.670, 2.306, -2.877)
H22: at (0.490, 3.747, -2.649)
H23: at (-0.900, 0.707, 0.188)

CC[C@H]1CC[C@H]1P(C)C

Relaxed:
C1: at (2.071, -2.480, -0.498)
C2: at (0.875, -1.551, -0.660)
C3: at (0.538, -0.853, 0.642)
C4: at (1.574, 0.118, 1.247)
C5: at (0.404, 0.987, 1.752)
C6: at (-0.514, 0.296, 0.707)
P7: at (-0.669, 1.320, -0.816)
C8: at (-1.870, 0.303, -1.767)
C9: at (-1.847, 2.567, -0.155)
H10: at (1.864, -3.256, 0.239)
H11: at (2.328, -2.967, -1.437)
H12: at (2.946, -1.926, -0.158)
H13: at (1.095, -0.800, -1.424)
H14: at (0.011, -2.119, -1.011)
H15: at (0.267, -1.600, 1.393)
H16: at (2.126, 0.628, 0.456)
H17: at (2.275, -0.271, 1.982)
H18: at (0.519, 2.068, 1.690)
H19: at (0.112, 0.720, 2.767)
H20: at (-1.512, 0.012, 1.052)
H21: at (-2.700, -0.027, -1.140)
H22: at (-1.375, -0.569, -2.190)
H23: at (-2.266, 0.897, -2.590)
H24: at (-1.346, 3.209, 0.567)
H25: at (-2.201, 3.196, -0.973)
H26: at (-2.707, 2.095, 0.324)

537.2 kJ/mol higher:
C1: at (2.002, -2.441, -0.518)
C2: at (0.923, -1.524, -0.765)
C3: at (0.499, -0.730, 0.548)
C4: at (1.452, 0.075, 1.241)
C5: at (0.285, 0.860, 1.899)
C6: at (-0.584, 0.209, 0.734)
P7: at (-0.729, 1.212, -0.731)
C8: at (-1.984, 0.309, -1.823)
C9: at (-1.896, 2.598, -0.143)
H10: at (1.965, -3.266, 0.246)
H11: at (2.239, -2.861, -1.438)
H12: at (3.027, -1.885, -0.158)
H13: at (1.116, -0.792, -1.586)
H14: at (0.084, -2.214, -1.128)
H15: at (0.245, -1.511, 1.407)
H16: at (2.013, 0.665, 0.310)
H17: at (2.384, -0.405, 2.183)
H18: at (0.637, 1.996, 1.640)
H19: at (0.062, 0.810, 2.765)
H20: at (-1.589, -0.024, 1.080)
H21: at (-2.610, -0.060, -1.125)
H22: at (-1.542, -0.529, -2.243)
H23: at (-2.239, 0.927, -2.545)
H24: at (-1.391, 3.110, 0.526)
H25: at (-2.240, 3.268, -1.081)
H26: at (-2.688, 2.089, 0.240)